Electron affinities of radicals, computed (isolated molecules, 298.15 K, ±2 kJ/mol)

radical	anion	electron affinity (kJ/mol)
[NH]c1cccc(S(=O)(=O)NCC2CC2)c1	[NH-]c1cccc(S(=O)(=O)NCC2CC2)c1	222.9
[NH]c1cccc(S(=O)(=O)NCF)c1	[NH-]c1cccc(S(=O)(=O)NCF)c1	223.9
[NH]c1cccc(S(=O)(=O)NCBr)c1	[NH-]c1cccc(S(=O)(=O)NCBr)c1	227.0
[NH]c1cccc(S(=O)(=O)NCC=O)c1	[NH-]c1cccc(S(=O)(=O)NCC=O)c1	227.8
Nc1cccc(S(=O)(=O)N[CH]C=O)c1	Nc1cccc(S(=O)(=O)N[CH-]C=O)c1	232.1
Nc1cccc(S(=O)(=O)[N]CC2CC2)c1	Nc1cccc(S(=O)(=O)[N-]CC2CC2)c1	298.9
Nc1cccc(S(=O)(=O)[N]CC=O)c1	Nc1cccc(S(=O)(=O)[N-]CC=O)c1	339.5
Nc1cccc(S(=O)(=O)[N]CF)c1	Nc1cccc(S(=O)(=O)[N-]CF)c1	342.3